**Electron affinities of radicals (calculated, gas phase, 298.15 K, ±1.9 kJ/mol)**

| radical | anion | electron affinity (kJ/mol) |
| --- | --- | --- |
| NCNC(=O)[C](N)F | NCNC(=O)[C-](N)F | 112 |
| N#CN1C=C[N]C=C1 | N#CN1C=C[N-]C=C1 | 136 |
| [NH]CNC(=O)C(N)F | [NH-]CNC(=O)C(N)F | 145 |
| [O]Nc1ncn[nH]1 | [O-]Nc1ncn[nH]1 | 156 |
| C[N]c1ccccn1 | C[N-]c1ccccn1 | 184 |
| O[N]c1ncn[nH]1 | O[N-]c1ncn[nH]1 | 184 |
| Nc1ccc(C[O])cn1 | Nc1ccc(C[O-])cn1 | 214 |
| CC(C)COC[S] | CC(C)COC[S-] | 215 |
| [NH]c1ccc(CO)cn1 | [NH-]c1ccc(CO)cn1 | 217 |
| [O]CCOCCCl | [O-]CCOCCCl | 230 |
| COC(=O)[CH]C#N | COC(=O)[CH-]C#N | 269 |
| ONC1=NC=N[N]1 | ONc1ncn[n-]1 | 289 |
| NC[N]C(=O)C(N)F | NC[N-]C(=O)C(N)F | 310 |